Calculated bonds broken and formed (gas phase, 298.15 K, bond dissociation enthalpies in kcal/mol, ±0.4 kcal/mol)

CC#CN(C)C + hydrogen peroxide, OO -> methanol, CO + CN(C)C#CO: ΔH -36.3 kcal/mol
  broken: C-C in CC#CN(C)C 103.7, O-O in hydrogen peroxide, OO 50.1
  formed: C-O in methanol, CO 91.8, C-O in CN(C)C#CO 98.3

CC#COC + water, O -> methanol, CO + CC#CO: ΔH 4.8 kcal/mol
  broken: C-O in CC#COC 49.4, O-H in water, O 118.6
  formed: C-O in methanol, CO 91.8, O-H in CC#CO 71.4